Geometry (computed, gas phase, Å, at the energy minimum)

30
C9H15F3N2O
C 1.53 -2.18 1.79
C -0.85 0.85 -2.18
H -0.24 1.52 2.27
H -0.67 -0.96 -3.08
C 0.53 1.99 -0.37
O 1.21 -1.20 0.94
C 0.62 0.95 1.91
N -1.29 -1.37 -0.41
H -2.96 -0.58 -1.34
H -0.53 -2.01 -0.60
H 1.25 0.74 2.78
H -2.39 -2.10 -2.01
H -0.34 2.61 -0.11
H 1.69 2.71 1.30
F 2.61 -2.79 1.33
H -1.59 0.50 0.41
H -0.51 -0.91 2.07
N -1.41 -0.40 -2.68
C -2.07 -1.14 -1.62
H -0.30 1.34 -2.99
C -0.74 -0.12 0.10
C 0.09 -0.36 1.34
F 1.79 -1.74 3.03
H 1.09 2.55 -1.12
C 0.04 0.67 -0.96
H -1.69 1.51 -1.92
H 0.91 0.07 -1.25
H 2.29 1.22 0.59
C 1.38 1.76 0.87
F 0.56 -3.10 1.91

Structure: FC(F)(F)O[C@H]1CCC[C@@H]2CNCN[C@H]21